Geometry, calculated (gas phase, Å, at the energy minimum):

FC/C=C/C=C/C=C\CCl, C8H10ClF

20
FC/C=C/C=C/C=C\CCl C8H10ClF
F 3.6241 0.7089 -2.1423
C 4.0733 0.1098 -0.9805
C 2.9419 -0.2208 -0.0702
C 1.6555 0.0274 -0.3449
C 0.5706 -0.3118 0.5505
C -0.7255 -0.0776 0.2651
C -1.8020 -0.4300 1.1661
C -3.1176 -0.2541 0.9550
C -3.7250 0.3322 -0.2673
Cl -4.5690 1.8716 0.1290
H 4.7713 0.7990 -0.5015
H 4.6214 -0.7908 -1.2640
H 3.2198 -0.6929 0.8662
H 1.4003 0.5002 -1.2854
H 0.8281 -0.7849 1.4930
H -0.9641 0.3968 -0.6792
H -1.5009 -0.8832 2.1040
H -3.8150 -0.5522 1.7271
H -4.4890 -0.3173 -0.6855
H -2.9983 0.5694 -1.0350

Rotational constants (GHz): 2.758, 0.280, 0.261

CCNc1cccc(S)c1, C8H11NS

21
CCNc1cccc(S)c1 C8H11NS
C 0.5071 -2.7776 2.1351
C -0.1869 -1.6941 1.3349
N 0.7731 -1.0237 0.4810
C 0.4152 0.1090 -0.2336
C 1.4176 0.9228 -0.7821
C 1.0787 2.0337 -1.5325
C -0.2535 2.3681 -1.7652
C -1.2483 1.5646 -1.2209
S -2.9670 1.8947 -1.4484
C -0.9219 0.4440 -0.4548
H -0.2070 -3.3063 2.7627
H 0.9843 -3.4972 1.4717
H 1.2708 -2.3495 2.7853
H -0.6848 -0.9862 2.0086
H -0.9616 -2.1403 0.7092
H 1.6981 -0.9714 0.8746
H 2.4568 0.6696 -0.6176
H 1.8619 2.6533 -1.9469
H -0.5055 3.2370 -2.3558
H -2.8128 3.0089 -2.1690
H -1.7143 -0.1596 -0.0361

Rotational constants (GHz): 1.944, 0.641, 0.486

Cc1ccc(/C=C\[C@H](O)C(C)(C)C)cc1, C14H20O

35
Cc1ccc(/C=C\[C@H](O)C(C)(C)C)cc1 C14H20O
C -4.3376 0.8632 -2.9385
C -3.2503 0.1691 -2.1687
C -3.5534 -0.8323 -1.2458
C -2.5479 -1.4949 -0.5571
C -1.2012 -1.1669 -0.7476
C -0.1846 -1.8963 0.0271
C 0.9833 -1.4403 0.5062
C 1.5108 -0.0478 0.3487
O 2.4446 0.0121 -0.7411
C 2.1950 0.5115 1.6057
C 3.4248 -0.3038 1.9955
C 1.1814 0.5135 2.7473
C 2.6203 1.9486 1.3063
C -0.8971 -0.1771 -1.6873
C -1.9084 0.4779 -2.3804
H -4.6494 0.2640 -3.7948
H -5.2151 1.0281 -2.3154
H -3.9979 1.8266 -3.3135
H -4.5877 -1.0964 -1.0664
H -2.8061 -2.2707 0.1525
H -0.4463 -2.9237 0.2589
H 1.6077 -2.1389 1.0505
H 0.6740 0.6215 0.1249
H 2.2843 -0.7495 -1.3011
H 3.1638 -1.3152 2.3079
H 3.9303 0.1756 2.8346
H 4.1247 -0.3664 1.1640
H 0.8807 -0.4990 3.0177
H 1.6136 0.9859 3.6301
H 0.2835 1.0700 2.4721
H 1.7582 2.5550 1.0227
H 3.0742 2.3982 2.1902
H 3.3416 1.9792 0.4921
H 0.1327 0.0781 -1.8955
H -1.6465 1.2410 -3.1020

Rotational constants (GHz): 1.283, 0.277, 0.264

C=C(C)[C@H]1C[C@H]1/C=C\OC, C9H14O

24
C=C(C)[C@H]1C[C@H]1/C=C\OC C9H14O
C -1.0585 0.5483 -2.9015
C 0.0462 0.5367 -2.1526
C 1.1773 -0.4156 -2.4042
C 0.2533 1.4506 -0.9993
C -0.8788 2.0538 -0.2336
C -0.0459 0.9717 0.4151
C -0.6350 -0.3586 0.6313
C -0.3332 -1.1526 1.6600
O 0.5831 -0.7972 2.6051
C 0.6094 -1.6633 3.7240
H -1.1767 -0.1375 -3.7293
H -1.8617 1.2460 -2.7115
H 1.3422 -1.0394 -1.5238
H 0.9790 -1.0575 -3.2601
H 2.1044 0.1307 -2.5873
H 1.1531 2.0503 -1.0722
H -1.8820 1.7767 -0.5231
H -0.7714 3.0636 0.1320
H 0.6532 1.2883 1.1749
H -1.3519 -0.7305 -0.0877
H -0.7899 -2.1271 1.7879
H 1.3937 -1.3036 4.3821
H -0.3447 -1.6461 4.2541
H 0.8347 -2.6876 3.4199

Rotational constants (GHz): 2.596, 0.641, 0.584

C=C(C)[C@H]1C[C@@H]1/C=C/OC, C9H14O

24
C=C(C)[C@H]1C[C@@H]1/C=C/OC C9H14O
C 0.6006 -1.1282 -3.2262
C -0.1486 -1.1346 -2.1213
C -1.6253 -1.3998 -2.1623
C 0.3920 -0.8602 -0.7666
C 1.7084 -0.1797 -0.5378
C 0.4358 0.5702 -0.2602
C -0.0043 0.8976 1.1158
C 0.8531 1.0644 2.1272
O 0.5632 1.3565 3.4180
C -0.8093 1.5115 3.7178
H 0.1571 -1.3015 -4.1971
H 1.6666 -0.9564 -3.1893
H -1.9730 -1.5738 -3.1783
H -2.1764 -0.5567 -1.7420
H -1.8726 -2.2743 -1.5577
H 0.1045 -1.5805 -0.0089
H 2.2952 -0.5176 0.3028
H 2.2834 0.1224 -1.3996
H 0.1685 1.2981 -1.0179
H -1.0696 1.0069 1.2722
H 1.9212 0.9750 1.9893
H -0.8670 1.7486 4.7746
H -1.3573 0.5892 3.5150
H -1.2461 2.3228 3.1325

Rotational constants (GHz): 3.369, 0.543, 0.486

C=C(C)[C@H]1C[C@@H]1/C=C\OC, C9H14O

24
C=C(C)[C@H]1C[C@@H]1/C=C\OC C9H14O
C -3.2713 0.0246 0.7050
C -2.1157 0.6922 0.7289
C -1.9616 2.0468 0.1023
C -0.8795 0.1514 1.3480
C -0.6689 -1.3078 1.5903
C 0.0896 -0.6288 0.4751
C 1.5354 -0.3999 0.6080
C 2.3905 -0.3438 -0.4148
O 1.9798 -0.4778 -1.7069
C 3.0439 -0.5843 -2.6340
H -3.3769 -0.9433 1.1732
H -4.1419 0.4408 0.2171
H -1.6583 2.7818 0.8501
H -2.8898 2.3828 -0.3548
H -1.1801 2.0260 -0.6590
H -0.3952 0.8238 2.0474
H -0.1048 -1.5931 2.4662
H -1.4530 -1.9936 1.3089
H -0.2620 -0.8330 -0.5264
H 1.9446 -0.2574 1.5996
H 3.4506 -0.1727 -0.2696
H 2.5967 -0.6335 -3.6213
H 3.6289 -1.4883 -2.4559
H 3.6992 0.2871 -2.5774

Rotational constants (GHz): 2.401, 0.615, 0.551